Calculated reaction energies (isolated molecules, 298.15 K, machine-learned potential, ±2 kJ/mol):

reaction: heat of reaction (kJ/mol)
OCC#CCBr + C = C#CCO + CCBr: 13
OCC#CCBr + ClCl = OCC#CC(Cl)Br + Cl: -95